Conformers of CCc1nscc1[C@@H](C)[C@@]1(C(C)(C)CCl)CCC[C@H](C(C)=O)C1 (computed, gas phase, atoms numbered as in the SMILES, hydrogens last, machine-learned potential, ±0.4 kJ/mol):

| conformer | shape | ΔE (kJ/mol) |
| --- | --- | --- |
| 1 | C1-C2-C3-N4 94°; C6-C7-C8-C9 -41°; C7-C8-C10-C11 150°; C8-C10-C11-C12 48°; C10-C11-C14-Cl15 176° | 0.00 |
| 2 | C1-C2-C3-N4 98°; C6-C7-C8-C9 -37°; C7-C8-C10-C11 -49°; C8-C10-C11-C12 -48°; C10-C11-C14-Cl15 85°; C8 on C10 axial; C11 on C10 equatorial; C20 on C19 equatorial | 3.05 |
| 3 | C1-C2-C3-N4 99°; C6-C7-C8-C9 -46°; C7-C8-C10-C11 156°; C8-C10-C11-C12 48°; C10-C11-C14-Cl15 73° | 4.18 |
| 4 | C1-C2-C3-N4 14°; C6-C7-C8-C9 144°; C7-C8-C10-C11 119°; C8-C10-C11-C12 65°; C10-C11-C14-Cl15 -169°; C8 on C10 axial; C11 on C10 equatorial; C20 on C19 equatorial | 6.26 |
| 5 | C1-C2-C3-N4 93°; C6-C7-C8-C9 -45°; C7-C8-C10-C11 162°; C8-C10-C11-C12 -35°; C10-C11-C14-Cl15 86°; C8 on C10 axial; C11 on C10 equatorial; C20 on C19 equatorial | 8.58 |